Electron affinities of radicals (computed, gas phase, 298.15 K, machine-learned potential, ±0.7 kcal/mol)

radical	anion	electron affinity (kcal/mol)
COC(=O)[CH]C=[N+]=[N-]	COC(=O)[CH-]C=[N+]=[N-]	33.3
CC(=O)NC(F)(F)C[Si](C)(C)c1cccc(N[O])c1	CC(=O)NC(F)(F)C[Si](C)(C)c1cccc(N[O-])c1	38.1
[CH2]C(=O)NCOC(C)=S	[CH2-]C(=O)NCOC(C)=S	45.5
CC(=O)NC(F)(F)C[Si](C)(C)c1cccc([N]O)c1	CC(=O)NC(F)(F)C[Si](C)(C)c1cccc([N-]O)c1	47.2
[CH2]C(=O)NC(F)(F)C[Si](C)(C)c1cccc(NO)c1	[CH2-]C(=O)NC(F)(F)C[Si](C)(C)c1cccc(NO)c1	62.0
CC(=O)[N]COC(C)=S	CC(=O)[N-]COC(C)=S	71.7
CC(=O)[N]C(F)(F)C[Si](C)(C)c1cccc(NO)c1	CC(=O)[N-]C(F)(F)C[Si](C)(C)c1cccc(NO)c1	93.0